Heats of reaction (calculated, isolated molecules, 298.15 K, machine-learned potential, ±0.03 eV)

reaction: reaction enthalpy (eV)
OB(O)COC=CC1CC1 + C → C=COCB(O)O + CC1CC1: 0.152